Bond dissociation enthalpy by substituent, calculated (isolated molecules, 298.15 K, ±0.5 kcal/mol):

substituent: molecule | product | bond dissociation enthalpy (kcal/mol)
- vinyl: C=CN1CCC(C=O)C1 | C=CN1[CH]C(C=O)CC1 + [H] | 87.9
- H: O=CC1CCNC1 | O=CC1[CH]NCC1 + [H] | 89.0
- cyclopropyl: O=CC1CCN(C2CC2)C1 | O=CC1[CH]N(C2CC2)CC1 + [H] | 89.9
- ethynyl: C#CN1CCC(C=O)C1 | C#CN1[CH]C(C=O)CC1 + [H] | 90.0
- methoxycarbonyl: COC(=O)N1CCC(C=O)C1 | COC(=O)N1[CH]C(C=O)CC1 + [H] | 91.3
- carbamoyl: NC(=O)N1CCC(C=O)C1 | NC(=O)N1[CH]C(C=O)CC1 + [H] | 91.3
- acetamido: CC(=O)NN1CCC(C=O)C1 | CC(=O)NN1[CH]C(C=O)CC1 + [H] | 91.8
- methoxy: CON1CCC(C=O)C1 | CON1[CH]C(C=O)CC1 + [H] | 94.5